**Effects of one substituent (computed, isolated molecules, 298.15 K, ±2 kJ/mol)**

Bond dissociation enthalpy:

| substituent | molecule | product | bond dissociation enthalpy (kJ/mol) |
| --- | --- | --- | --- |
| vinyl | C=Cc1cc(OC)ccn1 | C=Cc1cc(OC)c[c]n1 + [H] | 445.5 |
| isopropyl | COc1ccnc(C(C)C)c1 | COc1c[c]nc(C(C)C)c1 + [H] | 445.5 |
| ethyl | CCc1cc(OC)ccn1 | CCc1cc(OC)c[c]n1 + [H] | 445.9 |
| phenyl | COc1ccnc(-c2ccccc2)c1 | COc1c[c]nc(-c2ccccc2)c1 + [H] | 446.0 |
| amino | COc1ccnc(N)c1 | COc1c[c]nc(N)c1 + [H] | 449.0 |
| methylthio | COc1ccnc(SC)c1 | COc1c[c]nc(SC)c1 + [H] | 451.3 |
| trifluoromethyl | COc1ccnc(C(F)(F)F)c1 | COc1c[c]nc(C(F)(F)F)c1 + [H] | 451.8 |
| cyano | COc1ccnc(C#N)c1 | COc1c[c]nc(C#N)c1 + [H] | 452.5 |
| chloro | COc1ccnc(Cl)c1 | COc1c[c]nc(Cl)c1 + [H] | 453.3 |
| bromo | COc1ccnc(Br)c1 | COc1c[c]nc(Br)c1 + [H] | 453.5 |
| acetamido | COc1ccnc(NC(C)=O)c1 | COc1c[c]nc(NC(C)=O)c1 + [H] | 453.6 |
| hydroxy | COc1ccnc(O)c1 | COc1c[c]nc(O)c1 + [H] | 455.4 |

| substituent | molecule | product | bond dissociation enthalpy (kJ/mol) |
| --- | --- | --- | --- |
| methyl | Cc1cccc(NC(=O)Cc2ccccc2)c1 | Cc1cccc([NH])c1 + O=[C]Cc1ccccc1 | 356.3 |
| aminomethyl | NCc1cccc(NC(=O)Cc2ccccc2)c1 | [NH]c1cccc(CN)c1 + O=[C]Cc1ccccc1 | 356.3 |
| H | O=C(Cc1ccccc1)Nc1ccccc1 | O=[C]Cc1ccccc1 + [NH]c1ccccc1 | 356.9 |
| ethyl | CCc1cccc(NC(=O)Cc2ccccc2)c1 | CCc1cccc([NH])c1 + O=[C]Cc1ccccc1 | 357.1 |
| methoxy | COc1cccc(NC(=O)Cc2ccccc2)c1 | COc1cccc([NH])c1 + O=[C]Cc1ccccc1 | 357.5 |
| vinyl | C=Cc1cccc(NC(=O)Cc2ccccc2)c1 | C=Cc1cccc([NH])c1 + O=[C]Cc1ccccc1 | 358.2 |
| ethynyl | C#Cc1cccc(NC(=O)Cc2ccccc2)c1 | C#Cc1cccc([NH])c1 + O=[C]Cc1ccccc1 | 359.4 |
| hydroxy | O=C(Cc1ccccc1)Nc1cccc(O)c1 | O=[C]Cc1ccccc1 + [NH]c1cccc(O)c1 | 359.4 |
| bromo | O=C(Cc1ccccc1)Nc1cccc(Br)c1 | O=[C]Cc1ccccc1 + [NH]c1cccc(Br)c1 | 359.5 |
| mercapto | O=C(Cc1ccccc1)Nc1cccc(S)c1 | O=[C]Cc1ccccc1 + [NH]c1cccc(S)c1 | 359.6 |
| fluoro | O=C(Cc1ccccc1)Nc1cccc(F)c1 | O=[C]Cc1ccccc1 + [NH]c1cccc(F)c1 | 359.7 |
| formyl | O=Cc1cccc(NC(=O)Cc2ccccc2)c1 | [NH]c1cccc(C=O)c1 + O=[C]Cc1ccccc1 | 361.8 |

Deprotonation enthalpy:

| substituent | molecule | product | deprotonation enthalpy (kJ/mol) |
| --- | --- | --- | --- |
| nitro | CC(CC#N)C[N+](=O)[O-] | CC([CH-]C#N)C[N+](=O)[O-] | 1503.3 |
| bromo | CC(CBr)CC#N | CC([CH-]C#N)CBr | 1516.1 |
| mercapto | CC(CS)CC#N | CC([CH-]C#N)CS | 1542.3 |
| hydroxymethyl | CC(CC#N)CCO | CC([CH-]C#N)CCO | 1542.9 |
| methylthio | CSCC(C)CC#N | CSCC(C)[CH-]C#N | 1545.3 |
| acetyl | CC(=O)CC(C)CC#N | CC(=O)CC(C)[CH-]C#N | 1550.7 |
| phenyl | CC(CC#N)Cc1ccccc1 | CC([CH-]C#N)Cc1ccccc1 | 1552.6 |
| methoxycarbonyl | COC(=O)CC(C)CC#N | COC(=O)CC(C)[CH-]C#N | 1552.9 |
| methoxy | COCC(C)CC#N | COCC(C)[CH-]C#N | 1558.7 |
| tert-butyl | CC(CC#N)CC(C)(C)C | CC([CH-]C#N)CC(C)(C)C | 1560.6 |
| ethyl | CCCC(C)CC#N | CCCC(C)[CH-]C#N | 1563.3 |
| methyl | CCC(C)CC#N | CCC(C)[CH-]C#N | 1564.2 |